Distorted molecules, calculated positions (Å) and forces (kcal/mol/Å, ±0.2). Atoms in the order of the SMILES, hydrogens last

**Fc1ccc([C@H]2C=C[C@@H](C3CCC3)C=C2)cc1**

Energy above the relaxed shape: 67.8 kcal/mol

atom x y z Fx Fy Fz
F1 2.352 -0.320 -5.478 -21.1 -8.1 51.2
C2 1.537 -0.604 -4.346 1.9 15.3 -73.9
C3 0.440 -1.362 -4.577 -37.7 -56.2 6.7
C4 -0.441 -1.660 -3.459 -11.2 -24.1 -63.8
C5 -0.304 -1.044 -2.287 106.0 46.3 -21.6
C6 -1.067 -1.280 -1.128 -85.6 -36.9 46.1
C7 -0.377 -1.903 0.015 32.5 22.2 74.7
C8 -0.259 -1.340 1.282 6.2 -60.3 -29.4
C9 -0.858 -0.063 1.680 -63.8 -6.0 20.4
C10 0.170 0.900 2.140 -28.8 45.1 35.9
C11 -0.334 2.311 2.821 50.7 -15.2 -91.6
C12 0.911 2.193 3.651 -121.0 -50.4 154.1
C13 0.968 0.711 3.452 -11.2 -70.3 -19.4
C14 -1.760 0.476 0.589 18.0 -52.7 -96.5
C15 -1.874 -0.100 -0.731 65.6 15.7 167.8
C16 0.879 -0.171 -2.180 -102.5 -14.9 119.4
C17 1.691 0.079 -3.147 102.1 33.0 -70.9
H18 0.198 -1.953 -5.498 17.4 24.6 16.9
H19 -1.256 -2.411 -3.606 16.7 18.3 0.3
H20 -1.831 -2.058 -1.384 6.8 6.5 -5.5
H21 0.114 -2.853 -0.155 -0.6 -1.2 -2.1
H22 0.234 -1.914 2.127 -9.6 13.4 -30.9
H23 -1.578 -0.236 2.586 27.0 1.2 -26.9
H24 0.763 1.172 1.324 31.5 6.9 -28.7
H25 -0.370 3.134 2.069 -6.8 -9.7 19.3
H26 -1.238 2.081 3.251 -45.2 0.7 32.5
H27 0.676 2.394 4.809 20.9 4.4 -53.8
H28 1.682 2.699 3.359 102.4 66.8 -41.6
H29 0.305 0.040 4.136 26.3 35.4 -16.6
H30 1.920 0.170 3.307 -4.6 10.1 8.6
H31 -2.249 1.395 0.747 -15.8 20.7 7.9
H32 -2.407 0.393 -1.410 -51.2 40.8 -62.5
H33 0.998 0.314 -1.171 0.2 -9.8 -27.7
H34 2.557 0.762 -3.059 -15.2 -11.4 1.5

**O=C(O)CC1CCCCC1**

Energy above the relaxed shape: 47.1 kcal/mol

atom x y z Fx Fy Fz
O1 0.483 -0.468 3.134 -6.9 -91.3 -41.1
C2 0.372 -1.535 2.448 -8.6 70.1 122.1
O3 0.057 -2.760 3.019 15.6 45.7 20.2
C4 0.482 -1.549 1.048 56.6 -73.2 -93.1
C5 0.415 -0.279 0.316 4.8 75.5 -8.2
C6 0.929 -0.346 -1.161 -60.5 -4.1 16.3
C7 0.792 0.949 -1.945 20.4 21.2 74.7
C8 -0.593 1.476 -1.853 -24.3 104.5 27.3
C9 -1.179 1.728 -0.346 82.7 -127.6 -56.6
C10 -1.013 0.293 0.410 31.4 32.0 -141.4
H11 0.080 -2.557 3.997 -2.9 -9.0 -31.1
H12 -0.301 -2.210 0.646 7.4 -4.2 2.1
H13 1.535 -2.089 0.737 -55.2 22.1 21.8
H14 1.054 0.463 0.813 2.1 -4.1 3.3
H15 1.917 -0.701 -1.165 28.8 -16.4 -3.2
H16 0.221 -1.045 -1.628 12.3 -9.3 -6.1
H17 1.178 0.869 -2.900 6.0 -12.7 -51.4
H18 1.497 1.689 -1.506 -9.6 -4.8 2.9
H19 -0.677 2.563 -2.322 7.9 -49.8 11.6
H20 -1.276 0.885 -2.378 -25.8 -24.7 -18.7
H21 -0.539 2.384 0.106 30.9 46.4 29.7
H22 -2.137 2.047 -0.441 -64.4 20.1 1.8
H23 -1.637 -0.375 -0.164 -13.3 -9.9 2.1
H24 -1.361 0.448 1.310 -35.3 3.5 114.9